**Deprotonation enthalpies, computed (gas phase, 298.15 K, ±0.4 kcal/mol)**

Nc1cc(Cl)on1

{"ion_formed": "[NH-]c1cc(Cl)on1", "atom": "N", "deprotonation_enthalpy_kcal_per_mol": 356.3}

Nc1cc(F)no1

{"ion_formed": "[NH-]c1cc(F)no1", "atom": "N", "deprotonation_enthalpy_kcal_per_mol": 345.8}

Nc1cc(N)on1

{"ion_formed": "[NH-]c1cc(N)no1", "atom": "N", "deprotonation_enthalpy_kcal_per_mol": 353.9}
{"ion_formed": "[NH-]c1cc(N)on1", "atom": "N", "deprotonation_enthalpy_kcal_per_mol": 365.9}

Nc1cc(S)no1

{"ion_formed": "Nc1cc([S-])no1", "atom": "S", "deprotonation_enthalpy_kcal_per_mol": 337.3}
{"ion_formed": "[NH-]c1cc(S)no1", "atom": "N", "deprotonation_enthalpy_kcal_per_mol": 347.9}

O=C(O)c1cc(C(F)(F)F)no1

{"ion_formed": "O=C([O-])c1cc(C(F)(F)F)no1", "atom": "O", "deprotonation_enthalpy_kcal_per_mol": 323.2}

O=C(O)c1cc(C(F)(F)F)on1

{"ion_formed": "O=C([O-])c1cc(C(F)(F)F)on1", "atom": "O", "deprotonation_enthalpy_kcal_per_mol": 327.0}